# Computed reaction enthalpies from bond strengths (gas phase, 298.15 K, bond dissociation enthalpies in kJ/mol, ±1.8 kJ/mol)

OC=CCO + Br → OC=CC(O)Br + [H][H]: ΔH 48.1 kJ/mol
  broken: C-H in OC=CCO 337.9, Br-H in Br 364.7
  formed: C-Br in OC=CC(O)Br 219.1, H-H in [H][H] 435.4